Acidities, computed (isolated molecules, 298.15 K, ±0.5 kcal/mol):

COP(=O)(OC)OCC(C)O:

ion formed: atom; deprotonation enthalpy (kcal/mol)
COP(=O)(OC)OCC(C)[O-]: O; 364.3

CON1CCN(O)CC1:

CON1CCN([O-])CC1: O; 371.7